Calculated positions (bohr) and forces (hartree/bohr, ±0.00018), a distorted molecule. Atoms in the order of the SMILES, hydrogens last

C=C(C)S(C)(=O)=O

Energy above the relaxed shape: 0.0059 hartree

Positions:
C1 2.431 1.204 2.556
C2 0.461 1.137 0.950
C3 -0.493 3.236 -0.624
S4 -1.254 -1.760 0.849
C5 -0.489 -3.012 -2.135
O6 -3.850 -1.144 0.797
O7 -0.340 -3.463 2.675
H8 2.998 -0.459 3.635
H9 3.490 2.910 2.766
H10 -2.432 3.627 -0.116
H11 0.648 4.863 -0.251
H12 -0.424 2.762 -2.581
H13 1.636 -3.386 -2.210
H14 -0.955 -1.656 -3.633
H15 -1.434 -4.781 -2.398

Forces:
C1 -0.0114 -0.0111 -0.0082
C2 0.0140 -0.0181 0.0181
C3 -0.0044 -0.0024 0.0123
S4 0.0105 0.0107 -0.0252
C5 0.0446 0.0091 -0.0125
O6 -0.0298 0.0102 0.0005
O7 0.0154 -0.0183 0.0252
H8 -0.0041 0.0062 -0.0036
H9 0.0053 0.0077 0.0017
H10 -0.0057 0.0023 -0.0008
H11 0.0056 0.0117 -0.0015
H12 0.0003 -0.0012 -0.0157
H13 -0.0288 0.0058 0.0031
H14 -0.0021 -0.0054 0.0054
H15 -0.0097 -0.0073 0.0012

Bond to hydrogen, length, relaxed length, force on H away from its neighbour:
C1–H8 2.062 2.042 -0.0080
C1–H9 2.019 2.044 0.0095
C3–H10 2.042 2.055 0.0057
C3–H11 2.022 2.056 0.0123
C3–H12 2.015 2.059 0.0155
C5–H13 2.159 2.052 -0.0295
C5–H14 2.074 2.051 -0.0070
C5–H15 2.023 2.055 0.0108